Calculated reaction thermochemistry (isolated molecules, 298.15 K, from a machine-learned potential, ±3 kJ/mol)

reaction: type | ΔH (kJ/mol)
- OCC1CCCC1Br + Cl -> OCC1CCCC1Cl + Br: exchange of bromine for chlorine | 9
- OCC1CCCC1Br -> OCC1C=CCC1 + Br: loss of hydrogen bromide | 69
- OCC1CCCC1Br -> C=C1CCCC1Br + O: loss of water | 33
- OCC1CCCC1Br + ClCl -> OCC1C(Cl)CCC1Br + Cl: chlorination of a saturated carbon | -126
- CS(=O)(=O)c1cc(F)n[nH]1 + ClCl -> CS(=O)(=O)c1[nH]nc(F)c1Cl + Cl: chlorination of the aromatic ring | -97
- CS(=O)(=O)c1cc(F)n[nH]1 + O[N+](=O)[O-] -> CS(=O)(=O)c1[nH]nc(F)c1[N+](=O)[O-] + O: nitration of the aromatic ring with nitric acid | -87
- CS(=O)(=O)c1cc(F)n[nH]1 + ClCl -> O=S(=O)(CCl)c1cc(F)n[nH]1 + Cl: chlorination of a saturated carbon | -95